# Electron affinities of radicals, calculated (gas phase, 298.15 K, ±0.5 kcal/mol)

radical: anion; electron affinity (kcal/mol)
CC[CH]C(=O)OCN: CC[CH-]C(=O)OCN; 37.1
CC[CH]C(=O)OCSC: CC[CH-]C(=O)OCSC; 44.0
CC[CH]C(=O)OCS: CC[CH-]C(=O)OCS; 44.0
CC[CH]C(=O)OCO: CC[CH-]C(=O)OCO; 45.2
CCCOC(=O)[CH]Br: CCCOC(=O)[CH-]Br; 46.9
CC[CH]C(=O)OCCl: CC[CH-]C(=O)OCCl; 48.1
CCCC(=O)OC[S]: CCCC(=O)OC[S-]; 55.4